Computed positions (Å) and forces (eV/Å, ±0.009), a distorted molecule. Atoms in the order of the SMILES, hydrogens last

## CC#C[C@H](N)C(=O)NCCCl

Energy above the relaxed shape: 0.227 eV

atom x y z Fx Fy Fz
C1 -1.376 -3.057 1.470 -0.018 0.003 -0.013
C2 -0.884 -1.685 1.539 0.004 -0.019 -0.005
C3 -0.486 -0.548 1.612 0.114 -0.049 -0.038
C4 -0.008 0.835 1.633 -0.973 0.018 -0.085
N5 -1.107 1.726 2.081 5.485 1.515 2.228
C6 0.561 1.277 0.269 0.009 0.002 0.044
O7 0.585 2.459 -0.031 0.016 0.028 -0.007
N8 1.090 0.303 -0.505 0.000 0.006 0.012
C9 1.618 0.613 -1.812 -0.008 0.010 -0.014
C10 0.535 0.742 -2.864 0.000 0.024 0.018
Cl11 -0.321 -0.812 -3.081 -0.002 -0.005 0.000
H12 -2.428 -3.095 1.748 0.000 -0.007 -0.001
H13 -0.821 -3.700 2.149 0.006 -0.010 0.005
H14 -1.276 -3.452 0.461 -0.002 0.001 0.012
H15 0.842 0.896 2.319 -0.214 0.188 0.125
H16 -1.898 1.558 1.618 -3.655 -0.815 -2.430
H17 -0.755 2.681 1.868 -0.763 -0.853 0.163
H18 0.843 -0.647 -0.286 -0.003 -0.010 0.005
H19 2.142 1.566 -1.744 -0.008 -0.013 -0.004
H20 2.326 -0.162 -2.096 0.012 -0.008 -0.003
H21 0.957 1.010 -3.828 -0.001 0.000 0.000
H22 -0.205 1.478 -2.564 0.006 -0.010 -0.013